Bond dissociation enthalpies of N#CCC=NN (computed, gas phase, 298.15 K, from a machine-learned potential, ±1.8 kJ/mol):

bond	radicals formed	bond dissociation enthalpy (kJ/mol)
N-N	[N]=CCC#N + amino radical, [NH2]	269
C-H	N#C[CH]C=NN + hydrogen atom, [H]	330
C-C	[CH2]C#N + [CH]=NN	357
N-H	N#CCC=N[NH] + hydrogen atom, [H]	382
C-H	N#CC[C]=NN + hydrogen atom, [H]	430
C-C	[C]#N + [CH2]C=NN	430